Vibrations (computed, gas phase, harmonic)

Nc1ccc([C@H]2C=C2c2cccs2)cc1, C13H11NS:

Harmonic vibrations (cm^-1): 24, 34, 38, 106, 141, 164, 208, 259, 273, 364, 372, 410, 416, 454, 482, 502, 546, 576, 602, 648, 654, 674, 696, 718, 741, 760, 780, 829, 832, 850, 852, 859, 877, 920, 951, 971, 991, 1031, 1053, 1061, 1092, 1097, 1124, 1144, 1195, 1206, 1252, 1261, 1300, 1305, 1354, 1378, 1387, 1459, 1473, 1550, 1557, 1633, 1657, 1674, 1811, 3078, 3162, 3165, 3179, 3182, 3216, 3229, 3253, 3280, 3562, 3664
Zero-point energy: 529.9 kJ/mol
Entropy at 298.15 K (vibrations below 60 cm^-1 counted as 60): 478.4 J/(mol K)
Rotational constants (GHz): 1.255, 0.255, 0.238

O=C(O)C1=CC1, C4H4O2:

Harmonic vibrations (cm^-1): 61, 180, 207, 441, 565, 581, 705, 713, 811, 908, 1020, 1027, 1078, 1105, 1143, 1236, 1370, 1528, 1768, 1832, 3089, 3169, 3296, 3773
Zero-point energy: 189.0 kJ/mol
Entropy at 298.15 K (vibrations below 60 cm^-1 counted as 60): 324.3 J/(mol K)
Rotational constants (GHz): 8.105, 2.823, 2.123

O=C(O)C1=C[C@H]1B(O)O, C4H5BO4:

Harmonic vibrations (cm^-1): 35, 56, 74, 174, 212, 275, 343, 447, 506, 531, 554, 597, 616, 690, 696, 722, 798, 816, 905, 994, 1023, 1034, 1066, 1149, 1189, 1285, 1374, 1392, 1457, 1777, 1834, 3108, 3294, 3773, 3860, 3862
Zero-point energy: 254.3 kJ/mol
Entropy at 298.15 K (vibrations below 60 cm^-1 counted as 60): 398.7 J/(mol K)
Rotational constants (GHz): 3.215, 0.905, 0.851

O=C(O)C1=C[C@H]1Cl, C4H3ClO2:

Harmonic vibrations (cm^-1): 40, 95, 190, 339, 356, 476, 582, 620, 682, 730, 754, 830, 945, 1043, 1075, 1187, 1201, 1296, 1380, 1775, 1828, 3174, 3296, 3768
Zero-point energy: 165.5 kJ/mol
Entropy at 298.15 K (vibrations below 60 cm^-1 counted as 60): 352.3 J/(mol K)
Rotational constants (GHz): 4.717, 1.274, 1.072